**Calculated conformers (gas phase, atoms numbered as in the SMILES, hydrogens last, from a machine-learned potential, ±0.1 kcal/mol)**

**CC(=O)C[C@H]1N[C@@H]1c1ccc(Cl)cc1**

{"conformer": "1", "shape": "C1-C2-C4-C5 179°; C2-C4-C5-N6 -157°; N6-C7-C8-C9 56°", "delta_e_kcal_per_mol": 0.00}
{"conformer": "2", "shape": "C1-C2-C4-C5 -168°; C2-C4-C5-N6 -154°; N6-C7-C8-C9 -170°", "delta_e_kcal_per_mol": 0.45}
{"conformer": "3", "shape": "C1-C2-C4-C5 -96°; C2-C4-C5-N6 79°; N6-C7-C8-C9 -120°", "delta_e_kcal_per_mol": 1.07}
{"conformer": "4", "shape": "C1-C2-C4-C5 -86°; C2-C4-C5-N6 -148°; N6-C7-C8-C9 146°", "delta_e_kcal_per_mol": 1.31}

**CC(=O)N[C@H]1N[C@H]1C(C)C**

{"conformer": "1", "shape": "C1-C2-N4-C5 -178°; C2-N4-C5-N6 -167°; N6-C7-C8-C9 157°", "delta_e_kcal_per_mol": 0.00}
{"conformer": "2", "shape": "C1-C2-N4-C5 -7°; C2-N4-C5-N6 -169°; N6-C7-C8-C9 159°", "delta_e_kcal_per_mol": 2.45}
{"conformer": "3", "shape": "C1-C2-N4-C5 -179°; C2-N4-C5-N6 -166°; N6-C7-C8-C9 28°", "delta_e_kcal_per_mol": 2.90}
{"conformer": "4", "shape": "C1-C2-N4-C5 -169°; C2-N4-C5-N6 -159°; N6-C7-C8-C9 -70°", "delta_e_kcal_per_mol": 3.75}
{"conformer": "5", "shape": "C1-C2-N4-C5 -6°; C2-N4-C5-N6 84°; N6-C7-C8-C9 160°", "delta_e_kcal_per_mol": 3.82}

**CC(=O)N[C@H]1N[C@@H]1C(C)C**

{"conformer": "1", "shape": "C1-C2-N4-C5 177°; C2-N4-C5-N6 -163°; N6-C7-C8-C9 -159°", "delta_e_kcal_per_mol": 0.00}
{"conformer": "2", "shape": "C1-C2-N4-C5 177°; C2-N4-C5-N6 -158°; N6-C7-C8-C9 -42°", "delta_e_kcal_per_mol": 1.29}
{"conformer": "3", "shape": "C1-C2-N4-C5 -178°; C2-N4-C5-N6 -176°; N6-C7-C8-C9 -55°", "delta_e_kcal_per_mol": 1.62}
{"conformer": "4", "shape": "C1-C2-N4-C5 179°; C2-N4-C5-N6 -173°; N6-C7-C8-C9 73°", "delta_e_kcal_per_mol": 1.64}
{"conformer": "5", "shape": "C1-C2-N4-C5 175°; C2-N4-C5-N6 -35°; N6-C7-C8-C9 -159°; hydrogen bond N6-H···O3 2.24 Å", "delta_e_kcal_per_mol": 1.98}